Reaction energies, computed (gas phase, 298.15 K, from a machine-learned potential, ±0.6 kcal/mol)

reaction: type, reaction enthalpy (kcal/mol), Gibbs energy of reaction (kcal/mol)
- CC#CCC(=N)OCCCO ⇌ C=CCOC(=N)CC#CC + O: loss of water, 13.7, 1.3
- CC(=O)c1cc(F)on1 + NO ⇌ CC(=NO)c1cc(F)on1 + O: oxime formation, -12.9, -11.2